**Bonds broken and formed, computed (gas phase, 298.15 K, bond dissociation enthalpies in kcal/mol, ±0.4 kcal/mol)**

C=C(CN)C1CO1 + [H][H] -> C1CO1 + C=CCN: ΔH -2.5 kcal/mol
  broken: C-C in C=C(CN)C1CO1 105.0, H-H in [H][H] 104.1
  formed: C-H in C1CO1 103.9, C-H in C=CCN 107.7

C=C(Cc1ccccc1)C1CO1 + CCl -> C + C=C(Cc1ccccc1)C1OC1Cl: ΔH -6.3 kcal/mol
  broken: H-C in C=C(Cc1ccccc1)C1CO1 104.2, C-Cl in CCl 83.6
  formed: H-C in C 104.7, C-Cl in C=C(Cc1ccccc1)C1OC1Cl 89.4

C=C(N)C1CO1 + S -> C=C(N)S + C1CO1: ΔH 10.2 kcal/mol
  broken: C-C in C=C(N)C1CO1 106.9, S-H in S 90.9
  formed: C-S in C=C(N)S 83.7, C-H in C1CO1 103.9